# Conformers, computed (gas phase, atoms numbered as in the SMILES, hydrogens last, ±0.4 kJ/mol)

## NC[C@@H]1C[C@H]1/C=C/CCl

{"conformer": "1", "shape": "H10-N1-C2-C3 -61°; N1-C2-C3-C4 155°; C4-C5-C6-C7 93°; C6-C7-C8-Cl9 116°", "delta_e_kj_per_mol": 0.00}
{"conformer": "2", "shape": "H10-N1-C2-C3 -63°; N1-C2-C3-C4 155°; C4-C5-C6-C7 -17°; C6-C7-C8-Cl9 117°", "delta_e_kj_per_mol": 0.57}
{"conformer": "3", "shape": "H10-N1-C2-C3 -63°; N1-C2-C3-C4 -81°; C4-C5-C6-C7 90°; C6-C7-C8-Cl9 116°", "delta_e_kj_per_mol": 0.82}
{"conformer": "4", "shape": "H10-N1-C2-C3 -53°; N1-C2-C3-C4 152°; C4-C5-C6-C7 89°; C6-C7-C8-Cl9 -118°", "delta_e_kj_per_mol": 0.90}
{"conformer": "5", "shape": "H10-N1-C2-C3 -179°; N1-C2-C3-C4 156°; C4-C5-C6-C7 40°; C6-C7-C8-Cl9 117°", "delta_e_kj_per_mol": 1.93}

## NC[C@@H]1C[C@@H]1/C=C/Oc1ccccc1

{"conformer": "1", "shape": "H15-N1-C2-C3 65°; N1-C2-C3-C4 146°; C4-C5-C6-C7 157°; C6-C7-O8-C9 -7°; C7-O8-C9-C10 111°", "delta_e_kj_per_mol": 0.00}
{"conformer": "2", "shape": "H15-N1-C2-C3 -58°; N1-C2-C3-C4 148°; C4-C5-C6-C7 20°; C6-C7-O8-C9 11°; C7-O8-C9-C10 -109°", "delta_e_kj_per_mol": 0.67}
{"conformer": "3", "shape": "H15-N1-C2-C3 -60°; N1-C2-C3-C4 -80°; C4-C5-C6-C7 25°; C6-C7-O8-C9 -151°; C7-O8-C9-C10 25°", "delta_e_kj_per_mol": 2.34}
{"conformer": "4", "shape": "H15-N1-C2-C3 -60°; N1-C2-C3-C4 -74°; C4-C5-C6-C7 27°; C6-C7-O8-C9 146°; C7-O8-C9-C10 158°", "delta_e_kj_per_mol": 4.13}
{"conformer": "5", "shape": "H15-N1-C2-C3 56°; N1-C2-C3-C4 -82°; C4-C5-C6-C7 151°; C6-C7-O8-C9 -2°; C7-O8-C9-C10 -88°", "delta_e_kj_per_mol": 4.14}

## NC[C@@H]1C[C@H]1/C=C\Oc1ccccc1

{"conformer": "1", "shape": "H15-N1-C2-C3 -179°; N1-C2-C3-C4 154°; C4-C5-C6-C7 -149°; C6-C7-O8-C9 -144°; C7-O8-C9-C10 -158°", "delta_e_kj_per_mol": 0.00}
{"conformer": "2", "shape": "H15-N1-C2-C3 -179°; N1-C2-C3-C4 155°; C4-C5-C6-C7 -152°; C6-C7-O8-C9 150°; C7-O8-C9-C10 -24°", "delta_e_kj_per_mol": 0.09}
{"conformer": "3", "shape": "H15-N1-C2-C3 -172°; N1-C2-C3-C4 152°; C4-C5-C6-C7 164°; C6-C7-O8-C9 157°; C7-O8-C9-C10 149°", "delta_e_kj_per_mol": 3.85}
{"conformer": "4", "shape": "H15-N1-C2-C3 -170°; N1-C2-C3-C4 156°; C4-C5-C6-C7 141°; C6-C7-O8-C9 166°; C7-O8-C9-C10 -33°", "delta_e_kj_per_mol": 4.65}
{"conformer": "5", "shape": "H15-N1-C2-C3 63°; N1-C2-C3-C4 -87°; C4-C5-C6-C7 -163°; C6-C7-O8-C9 -64°; C7-O8-C9-C10 166°", "delta_e_kj_per_mol": 5.89}

## NC[C@@H]1C[C@@H]1/C=C/c1cccs1

{"conformer": "1", "shape": "H13-N1-C2-C3 -63°; N1-C2-C3-C4 150°; C4-C5-C6-C7 150°; C6-C7-C8-C9 180°", "delta_e_kj_per_mol": 0.00}
{"conformer": "2", "shape": "H13-N1-C2-C3 176°; N1-C2-C3-C4 152°; C4-C5-C6-C7 8°; C6-C7-C8-C9 -177°", "delta_e_kj_per_mol": 3.43}
{"conformer": "3", "shape": "H13-N1-C2-C3 178°; N1-C2-C3-C4 -85°; C4-C5-C6-C7 24°; C6-C7-C8-C9 -177°", "delta_e_kj_per_mol": 7.36}
{"conformer": "4", "shape": "H13-N1-C2-C3 -61°; N1-C2-C3-C4 -82°; C4-C5-C6-C7 23°; C6-C7-C8-C9 -179°", "delta_e_kj_per_mol": 7.54}
{"conformer": "5", "shape": "H13-N1-C2-C3 173°; N1-C2-C3-C4 161°; C4-C5-C6-C7 -115°; C6-C7-C8-C9 179°", "delta_e_kj_per_mol": 10.74}

## NC[C@@H]1C[C@@H]1/C=C\c1cccs1

{"conformer": "1", "shape": "H13-N1-C2-C3 -180°; N1-C2-C3-C4 157°; C4-C5-C6-C7 -172°; C6-C7-C8-C9 -176°", "delta_e_kj_per_mol": 0.00}
{"conformer": "2", "shape": "H13-N1-C2-C3 174°; N1-C2-C3-C4 152°; C4-C5-C6-C7 -178°; C6-C7-C8-C9 23°", "delta_e_kj_per_mol": 0.70}
{"conformer": "3", "shape": "H13-N1-C2-C3 -63°; N1-C2-C3-C4 -84°; C4-C5-C6-C7 178°; C6-C7-C8-C9 25°", "delta_e_kj_per_mol": 7.75}
{"conformer": "4", "shape": "H13-N1-C2-C3 59°; N1-C2-C3-C4 151°; C4-C5-C6-C7 60°; C6-C7-C8-C9 20°", "delta_e_kj_per_mol": 11.51}

## NC[C@@H]1C[C@H]1/C=C/c1cccs1

{"conformer": "1", "shape": "H13-N1-C2-C3 -61°; N1-C2-C3-C4 156°; C4-C5-C6-C7 95°; C6-C7-C8-C9 -176°", "delta_e_kj_per_mol": 0.00}
{"conformer": "2", "shape": "H13-N1-C2-C3 -180°; N1-C2-C3-C4 155°; C4-C5-C6-C7 -20°; C6-C7-C8-C9 177°", "delta_e_kj_per_mol": 0.69}
{"conformer": "3", "shape": "H13-N1-C2-C3 -54°; N1-C2-C3-C4 153°; C4-C5-C6-C7 92°; C6-C7-C8-C9 -178°", "delta_e_kj_per_mol": 0.84}
{"conformer": "4", "shape": "H13-N1-C2-C3 61°; N1-C2-C3-C4 -85°; C4-C5-C6-C7 90°; C6-C7-C8-C9 -179°", "delta_e_kj_per_mol": 1.33}